Calculated geometry of C[S@](=O)[C@@H](Cl)Cc1ccc([N+](=O)[O-])cc1, C9H10ClNO3S (isolated molecules, Å, at the energy minimum):

25
C[S@](=O)[C@@H](Cl)Cc1ccc([N+](=O)[O-])cc1 C9H10ClNO3S
C -0.070 -0.468 -1.089
H -0.748 -0.431 -5.181
H 2.381 0.024 2.854
O 1.702 -0.218 -3.567
C 1.296 -0.221 1.003
H -1.028 -0.914 -1.351
C 0.082 0.863 -1.806
C 1.419 -0.040 2.372
H -1.873 0.045 3.199
H -2.080 -0.272 0.737
H -1.800 0.239 -3.907
C 0.039 -0.307 0.402
C -0.875 -0.296 -4.110
N 0.380 0.237 4.583
H 0.729 -1.113 -1.460
Cl -1.356 1.894 -1.667
H 2.186 -0.305 0.393
H -0.843 -1.261 -3.611
C 0.262 0.052 3.131
S 0.529 0.687 -3.576
C -1.001 -0.030 2.569
O -0.654 0.301 5.231
O 1.505 0.315 5.053
C -1.103 -0.209 1.196
H 0.919 1.428 -1.397

Rotational constants (GHz): 1.277, 0.196, 0.181